Computed vibrations (gas phase, harmonic)

CC(C)[C@@H]1CCC(=O)[C@H](C(=O)O)C1, C10H16O3

Harmonic vibrations (cm^-1): 35, 43, 89, 108, 138, 162, 207, 234, 269, 277, 338, 344, 371, 406, 414, 434, 474, 507, 580, 657, 707, 738, 784, 840, 865, 873, 888, 913, 930, 971, 981, 995, 1005, 1063, 1089, 1110, 1114, 1133, 1176, 1194, 1200, 1244, 1266, 1280, 1289, 1298, 1312, 1353, 1355, 1372, 1381, 1399, 1403, 1410, 1426, 1473, 1478, 1491, 1497, 1507, 1508, 1514, 1527, 1746, 1829, 2978, 3006, 3019, 3026, 3030, 3034, 3034, 3042, 3102, 3106, 3109, 3122, 3124, 3126, 3140, 3444
Zero-point energy: 157.9 kcal/mol
Entropy at 298.15 K (vibrations below 60 cm^-1 counted as 60): 471.8 J/(mol K)
Rotational constants (GHz): 1.291, 0.510, 0.384

CC(C)[C@@H]1CCC(=O)[C@@H](C(C)(C)C)C1, C13H24O

Harmonic vibrations (cm^-1): 39, 47, 64, 102, 153, 164, 204, 231, 237, 246, 255, 276, 287, 312, 326, 341, 370, 375, 401, 410, 419, 456, 463, 489, 543, 626, 717, 732, 785, 819, 875, 879, 911, 929, 948, 952, 962, 962, 973, 979, 990, 1042, 1045, 1064, 1093, 1120, 1133, 1159, 1170, 1198, 1210, 1231, 1253, 1260, 1285, 1288, 1299, 1314, 1350, 1354, 1355, 1367, 1372, 1390, 1400, 1404, 1406, 1409, 1422, 1434, 1473, 1485, 1488, 1491, 1492, 1494, 1504, 1507, 1511, 1515, 1518, 1522, 1526, 1756, 3000, 3010, 3014, 3026, 3027, 3028, 3030, 3032, 3034, 3041, 3047, 3096, 3098, 3099, 3101, 3103, 3104, 3107, 3111, 3114, 3115, 3120, 3126, 3127
Zero-point energy: 218.8 kcal/mol
Entropy at 298.15 K (vibrations below 60 cm^-1 counted as 60): 515.0 J/(mol K)
Rotational constants (GHz): 1.008, 0.480, 0.382

CC(C)[C@@H]1CCC(=O)[C@H](C(C)(C)C)C1, C13H24O

Harmonic vibrations (cm^-1): 40, 52, 92, 107, 125, 170, 206, 231, 232, 248, 251, 256, 279, 280, 296, 325, 336, 368, 401, 408, 441, 455, 466, 509, 565, 599, 722, 754, 789, 823, 869, 894, 915, 929, 949, 953, 961, 971, 980, 990, 1015, 1038, 1054, 1065, 1079, 1095, 1116, 1133, 1164, 1190, 1216, 1230, 1239, 1261, 1281, 1285, 1310, 1315, 1336, 1346, 1356, 1368, 1390, 1396, 1399, 1404, 1404, 1410, 1425, 1428, 1481, 1485, 1490, 1493, 1496, 1502, 1504, 1508, 1511, 1515, 1518, 1520, 1533, 1766, 2979, 2982, 3009, 3023, 3026, 3029, 3030, 3033, 3035, 3036, 3043, 3079, 3091, 3096, 3098, 3101, 3107, 3107, 3109, 3115, 3117, 3118, 3140, 3146
Zero-point energy: 218.7 kcal/mol
Entropy at 298.15 K (vibrations below 60 cm^-1 counted as 60): 515.8 J/(mol K)
Rotational constants (GHz): 0.999, 0.464, 0.375

CC(C)[C@@H]1CCC(=O)[C@@H](C(N)=O)C1, C10H17NO2

Harmonic vibrations (cm^-1): 40, 41, 57, 87, 162, 174, 209, 234, 248, 250, 288, 300, 340, 382, 413, 428, 462, 492, 504, 558, 574, 654, 696, 716, 768, 798, 836, 884, 909, 929, 965, 970, 981, 1019, 1060, 1070, 1105, 1117, 1131, 1167, 1172, 1213, 1217, 1254, 1280, 1284, 1306, 1322, 1344, 1352, 1363, 1372, 1380, 1403, 1408, 1418, 1428, 1466, 1482, 1492, 1505, 1505, 1515, 1518, 1629, 1752, 1768, 3006, 3014, 3017, 3031, 3033, 3035, 3043, 3062, 3079, 3103, 3109, 3112, 3112, 3114, 3116, 3590, 3732
Zero-point energy: 165.1 kcal/mol
Entropy at 298.15 K (vibrations below 60 cm^-1 counted as 60): 483.6 J/(mol K)
Rotational constants (GHz): 1.252, 0.573, 0.448